Computed deprotonation enthalpies (isolated molecules, 298.15 K, ±0.5 kcal/mol)

CC(=O)Oc1cscc1N(C)C:

ion formed	atom	deprotonation enthalpy (kcal/mol)
[CH2-]C(=O)Oc1cscc1N(C)C	C	361.0

CC(=O)Oc1cscc1OC(C)=O:

ion formed	atom	deprotonation enthalpy (kcal/mol)
[CH2-]C(=O)Oc1cscc1OC(C)=O	C	356.7

CC(=O)Oc1cscc1S(C)(=O)=O:

ion formed	atom	deprotonation enthalpy (kcal/mol)
[CH2-]C(=O)Oc1cscc1S(C)(=O)=O	C	353.3
[CH2-]S(=O)(=O)c1cscc1OC(C)=O	C	359.7

CC(=O)Oc1cscc1[N+](=O)[O-]:

ion formed	atom	deprotonation enthalpy (kcal/mol)
[CH2-]C(=O)Oc1cscc1[N+](=O)[O-]	C	355.7

CC(=O)c1ccsc1:

ion formed	atom	deprotonation enthalpy (kcal/mol)
[CH2-]C(=O)c1ccsc1	C	362.3

CC(=O)c1cscc1Br:

ion formed	atom	deprotonation enthalpy (kcal/mol)
[CH2-]C(=O)c1cscc1Br	C	358.9

CC(=O)c1cscc1C(C)=O:

ion formed	atom	deprotonation enthalpy (kcal/mol)
[CH2-]C(=O)c1cscc1C(C)=O	C	352.4

CC(=O)c1cscc1C(F)(F)F:

ion formed	atom	deprotonation enthalpy (kcal/mol)
[CH2-]C(=O)c1cscc1C(F)(F)F	C	357.2